## Reaction enthalpies from bond strengths (calculated, gas phase, 298.15 K, bond dissociation enthalpies in kJ/mol, from a machine-learned potential, ±2 kJ/mol)

Sc1ccc2cccc(Cl)c2c1 + ClCl -> Cl + Sc1cc2c(Cl)cccc2cc1Cl
Broken: H-C in Sc1ccc2cccc(Cl)c2c1 474.0, Cl-Cl in ClCl 242.0
Formed: H-Cl in Cl 431.1, C-Cl in Sc1cc2c(Cl)cccc2cc1Cl 404.0
ΔH = 716.0 - 835.1 = -119.1 kJ/mol